# Computed effects of one substituent (gas phase, 298.15 K, ±0.02 eV)

## Bond dissociation enthalpy

| substituent | molecule | product | bond dissociation enthalpy (eV) |
| --- | --- | --- | --- |
| methoxy | COCOC(=O)C(N)CO | COCOC(=O)[CH]CO + [NH2] | 3.568 |
| bromo | NC(CO)C(=O)OCBr | [NH2] + O=C([CH]CO)OCBr | 3.570 |
| hydroxymethyl | NC(CO)C(=O)OCCO | [NH2] + O=C([CH]CO)OCCO | 3.570 |
| chloro | NC(CO)C(=O)OCCl | [NH2] + O=C([CH]CO)OCCl | 3.577 |
| hydroxy | NC(CO)C(=O)OCO | [NH2] + O=C([CH]CO)OCO | 3.577 |
| aminomethyl | NCCOC(=O)C(N)CO | NCCOC(=O)[CH]CO + [NH2] | 3.578 |
| acetamido | CC(=O)NCOC(=O)C(N)CO | CC(=O)NCOC(=O)[CH]CO + [NH2] | 3.579 |
| ethyl | CCCOC(=O)C(N)CO | CCCOC(=O)[CH]CO + [NH2] | 3.580 |
| H | COC(=O)C(N)CO | COC(=O)[CH]CO + [NH2] | 3.581 |
| benzyl | NC(CO)C(=O)OCCc1ccccc1 | [NH2] + O=C([CH]CO)OCCc1ccccc1 | 3.581 |
| mercapto | NC(CO)C(=O)OCS | [NH2] + O=C([CH]CO)OCS | 3.583 |
| amino | NCOC(=O)C(N)CO | NCOC(=O)[CH]CO + [NH2] | 3.586 |
| formyl | NC(CO)C(=O)OCC=O | [NH2] + O=CCOC(=O)[CH]CO | 3.587 |
| carboxy | NC(CO)C(=O)OCC(=O)O | [NH2] + O=C(O)COC(=O)[CH]CO | 3.587 |
| nitro | NC(CO)C(=O)OC[N+](=O)[O-] | [NH2] + O=C([CH]CO)OC[N+](=O)[O-] | 3.589 |
| dimethylamino | CN(C)COC(=O)C(N)CO | CN(C)COC(=O)[CH]CO + [NH2] | 3.591 |
| isopropyl | CC(C)COC(=O)C(N)CO | CC(C)COC(=O)[CH]CO + [NH2] | 3.592 |
| cyclopropyl | NC(CO)C(=O)OCC1CC1 | [NH2] + O=C([CH]CO)OCC1CC1 | 3.596 |
| acetyl | CC(=O)COC(=O)C(N)CO | CC(=O)COC(=O)[CH]CO + [NH2] | 3.643 |
| tert-butyl | CC(C)(C)COC(=O)C(N)CO | CC(C)(C)COC(=O)[CH]CO + [NH2] | 3.675 |

## Deprotonation enthalpy

| substituent | molecule | product | deprotonation enthalpy (eV) |
| --- | --- | --- | --- |
| carboxy | NC(O)C(=O)OCC(=O)O | N[C-](O)C(=O)OCC(=O)O | 15.094 |
| methylsulfonyl | CS(=O)(=O)COC(=O)C(N)O | CS(=O)(=O)COC(=O)[C-](N)O | 15.444 |
| nitro | NC(O)C(=O)OC[N+](=O)[O-] | N[C-](O)C(=O)OC[N+](=O)[O-] | 15.474 |
| bromo | NC(O)C(=O)OCBr | N[C-](O)C(=O)OCBr | 15.570 |
| chloro | NC(O)C(=O)OCCl | N[C-](O)C(=O)OCCl | 15.665 |
| acetamido | CC(=O)NCOC(=O)C(N)O | CC(=O)NCOC(=O)[C-](N)O | 15.668 |
| hydroxymethyl | NC(O)C(=O)OCCO | N[C-](O)C(=O)OCCO | 15.688 |
| trifluoromethyl | NC(O)C(=O)OCC(F)(F)F | N[C-](O)C(=O)OCC(F)(F)F | 15.751 |
| hydroxy | NC(O)C(=O)OCO | N[C-](O)C(=O)OCO | 15.770 |
| fluoro | NC(O)C(=O)OCF | N[C-](O)C(=O)OCF | 15.786 |
| acetoxy | CC(=O)OCOC(=O)C(N)O | CC(=O)OCOC(=O)[C-](N)O | 15.827 |
| mercapto | NC(O)C(=O)OCS | N[C-](O)C(=O)OCS | 15.852 |
| phenyl | NC(O)C(=O)OCc1ccccc1 | N[C-](O)C(=O)OCc1ccccc1 | 16.021 |
| aminomethyl | NCCOC(=O)C(N)O | NCCOC(=O)[C-](N)O | 16.041 |
| vinyl | C=CCOC(=O)C(N)O | C=CCOC(=O)[C-](N)O | 16.132 |
| tert-butyl | CC(C)(C)COC(=O)C(N)O | CC(C)(C)COC(=O)[C-](N)O | 16.142 |
| cyclopropyl | NC(O)C(=O)OCC1CC1 | N[C-](O)C(=O)OCC1CC1 | 16.217 |
| methyl | CCOC(=O)C(N)O | CCOC(=O)[C-](N)O | 16.242 |
| H | COC(=O)C(N)O | COC(=O)[C-](N)O | 16.261 |
| dimethylamino | CN(C)COC(=O)C(N)O | CN(C)COC(=O)[C-](N)O | 16.277 |

## Proton affinity

| substituent | molecule | product | proton affinity (eV) |
| --- | --- | --- | --- |
| trifluoromethyl | FC(F)(F)c1ccon1 | FC(F)(F)c1cco[nH+]1 | 8.317 |
| fluoro | Fc1ccon1 | Fc1cco[nH+]1 | 8.414 |
| formyl | O=Cc1ccon1 | O=Cc1cco[nH+]1 | 8.454 |
| methylsulfonyl | CS(=O)(=O)c1ccon1 | CS(=O)(=O)c1cco[nH+]1 | 8.464 |
| cyanomethyl | N#CCc1ccon1 | N#CCc1cco[nH+]1 | 8.623 |
| carbamoyl | NC(=O)c1ccon1 | NC(=O)c1cco[nH+]1 | 8.640 |
| H | c1cnoc1 | c1c[nH+]oc1 | 8.737 |
| 4-nitrophenyl | O=[N+]([O-])c1ccc(-c2ccon2)cc1 | O=[N+]([O-])c1ccc(-c2cco[nH+]2)cc1 | 8.773 |
| hydroxy | Oc1ccon1 | Oc1cco[nH+]1 | 8.811 |
| mercapto | Sc1ccon1 | Sc1cco[nH+]1 | 8.826 |
| 4-pyridyl | c1cc(-c2ccon2)ccn1 | c1cc(-c2cco[nH+]2)ccn1 | 8.851 |
| propargyl | C#CCc1ccon1 | C#CCc1cco[nH+]1 | 9.044 |
| 4-fluorophenyl | Fc1ccc(-c2ccon2)cc1 | Fc1ccc(-c2cco[nH+]2)cc1 | 9.059 |
| propynyl | CC#Cc1ccon1 | CC#Cc1cco[nH+]1 | 9.071 |
| isopropyl | CC(C)c1ccon1 | CC(C)c1cco[nH+]1 | 9.131 |
| phenyl | c1ccc(-c2ccon2)cc1 | c1ccc(-c2cco[nH+]2)cc1 | 9.157 |
| 2-furyl | c1coc(-c2ccon2)c1 | c1coc(-c2cco[nH+]2)c1 | 9.183 |
| amino | Nc1ccon1 | Nc1cco[nH+]1 | 9.229 |
| tert-butyl | CC(C)(C)c1ccon1 | CC(C)(C)c1cco[nH+]1 | 9.240 |
| 2-hydroxyethyl | OCCc1ccon1 | OCCc1cco[nH+]1 | 9.315 |